Calculated positions (Å), displacements from the relaxed shape (Å), forces (eV/Å, ±0.009) and work on the way back, half of force times distance (eV), a distorted molecule. Atoms in the order of the SMILES, hydrogens last

**CS/C(O)=C\C(=O)CC1CC1**

atom x y z dx dy dz Fx Fy Fz work
C1 0.587 -2.711 1.051 -0.029 0.025 -0.048 2.056 -0.874 1.932 0.087
S2 -0.945 -2.661 1.950 0.054 0.071 0.052 -0.007 -0.566 -0.018 0.021
C3 -1.833 -1.531 1.037 0.063 -0.036 -0.012 -0.639 0.887 -0.217 0.035
O4 -3.125 -1.925 0.824 0.060 -0.071 0.002 1.197 8.618 -1.378 0.271
C5 -1.419 -0.300 0.589 0.085 -0.027 -0.041 -4.039 -1.449 -0.518 0.141
C6 -0.346 0.448 1.029 -0.064 0.011 0.020 4.137 0.042 0.147 0.131
O7 0.497 -0.013 1.819 -0.018 -0.048 -0.024 -0.515 0.687 0.056 0.013
C8 -0.020 1.740 0.297 0.024 -0.002 0.018 -4.074 -0.832 -2.156 0.067
C9 0.306 1.496 -1.240 0.008 0.008 -0.070 -1.124 -0.649 2.481 0.094
C10 1.272 2.409 -1.870 0.026 -0.006 0.003 0.961 0.597 1.090 -0.012
C11 1.749 1.009 -1.498 0.064 -0.012 0.010 -3.208 1.167 -1.958 0.119
H12 0.541 -2.593 -0.020 0.048 -0.014 -0.052 -0.442 -0.021 -0.192 0.005
H13 1.264 -1.924 1.506 0.013 0.047 -0.022 -0.655 -1.115 -0.727 0.022
H14 0.930 -3.771 1.333 -0.091 -0.042 0.055 -0.042 1.594 -0.671 0.050
H15 -3.236 -2.763 0.945 0.017 0.047 0.021 -0.654 -7.847 1.212 0.177
H16 -2.213 0.233 0.053 0.003 -0.026 0.040 0.369 -0.232 -0.148 -0.001
H17 -0.995 2.356 0.395 -0.062 -0.018 0.045 1.725 -0.327 -0.267 0.057
H18 0.799 2.158 0.737 0.016 -0.090 -0.038 1.931 1.397 1.327 0.073
H19 -0.593 1.089 -1.797 -0.091 0.012 -0.026 1.579 0.476 0.420 0.074
H20 1.733 3.252 -1.282 0.080 0.019 0.017 -0.817 -0.949 -0.761 0.048
H21 1.063 2.589 -2.888 -0.004 -0.044 0.026 0.233 0.410 -0.956 0.022
H22 2.364 0.925 -0.685 -0.015 0.010 0.001 1.374 -0.426 1.739 0.012
H23 1.768 0.315 -2.298 -0.036 0.011 0.007 0.651 -0.589 -0.436 0.016

Sum of the work: 1.524 eV. Energy above the relaxed shape: 1.474 eV